Calculated conformers of C#C[C@@H]1C[C@@H]1/C=C/c1ccccc1 (isolated molecules, atoms numbered as in the SMILES, hydrogens last, ±0.4 kJ/mol)

| conformer | shape | ΔE (kJ/mol) |
| --- | --- | --- |
| 1 | C4-C5-C6-C7 147°; C6-C7-C8-C9 12° | 0.0 |
| 2 | C4-C5-C6-C7 25°; C6-C7-C8-C9 16° | 5.3 |
| 3 | C4-C5-C6-C7 25°; C6-C7-C8-C9 -171° | 5.5 |
| 4 | C4-C5-C6-C7 -9°; C6-C7-C8-C9 -18° | 7.5 |